Electron affinities of radicals (computed, isolated molecules, 298.15 K, from a machine-learned potential, ±0.02 eV)

radical,anion,electron affinity (eV)
CC(=O)Oc1cc(C[NH])[nH]n1,CC(=O)Oc1cc(C[NH-])[nH]n1,1.694
[CH2]C(=O)CC(C)(OC)OC,[CH2-]C(=O)CC(C)(OC)OC,1.972
[CH2]C(=O)Oc1cc(CN)[nH]n1,[CH2-]C(=O)Oc1cc(CN)[nH]n1,2.008
CC(=O)CCC[CH]S(C)(=O)=O,CC(=O)CCC[CH-]S(C)(=O)=O,2.033
COC(C)([CH]C(C)=O)OC,COC(C)([CH-]C(C)=O)OC,2.114
CC(C)(C[O])CS,CC(C)(C[O-])CS,2.163
CC(=O)[CH]CCCS(C)(=O)=O,CC(=O)[CH-]CCCS(C)(=O)=O,2.266
[CH2]S(=O)(=O)CCCCC(C)=O,[CH2-]S(=O)(=O)CCCCC(C)=O,2.469
CC(C)(CO)C[S],CC(C)(CO)C[S-],2.498
[CH2]C(=O)CCCCS(C)(=O)=O,[CH2-]C(=O)CCCCS(C)(=O)=O,2.519
CC([S])Cl,CC([S-])Cl,2.647
O=[N+]([O-])c1nc2ccc([S])cc2[nH]1,O=[N+]([O-])c1nc2ccc([S-])cc2[nH]1,2.984
[C]#CCN(C)C,[C-]#CCN(C)C,3.007
CC(=O)OC1=N[N]C(CN)=C1,CC(=O)Oc1cc(CN)[n-]n1,3.177
C=Cc1ccc(C([NH])=O)s1,C=Cc1ccc(C([NH-])=O)s1,3.208
[NH]S(=O)(=O)c1ccc(C=O)c2c1CCOC2,[NH-]S(=O)(=O)c1ccc(C=O)c2c1CCOC2,3.825
O=[N+]([O-])C1=Nc2ccc(S)cc2[N]1,O=[N+]([O-])c1nc2ccc(S)cc2[n-]1,3.956